Computed conformers (gas phase, atoms numbered as in the SMILES, hydrogens last, ±0.1 kcal/mol)

O=S(=O)(Nc1cc[nH]c1)c1nnc[nH]1

conformer: shape, ΔE (kcal/mol)
1: O1-S2-N4-C5 -54°; S2-N4-C5-C6 -91°; O1-S2-C10-N11 167°, 0.00
2: O1-S2-N4-C5 -172°; S2-N4-C5-C6 -88°; O1-S2-C10-N11 61°, 0.04
3: O1-S2-N4-C5 -166°; S2-N4-C5-C6 112°; O1-S2-C10-N11 -161°, 2.13

NS(=O)(=O)c1ccc(C(F)(F)F)c2c1CCCCC2

1: H20-N1-S2-O3 13°; N1-S2-C5-C6 120°; C7-C8-C9-F10 117°, 0.00
2: H20-N1-S2-O3 1°; N1-S2-C5-C6 2°; C7-C8-C9-F10 117°, 0.42
3: H20-N1-S2-O3 115°; N1-S2-C5-C6 -116°; C7-C8-C9-F10 117°, 1.03
4: H20-N1-S2-O3 128°; N1-S2-C5-C6 5°; C7-C8-C9-F10 117°, 1.56

NC[C@@H]1CCCCCCS1

1: H11-N1-C2-C3 180°; N1-C2-C3-C4 -167°, 0.00
2: H11-N1-C2-C3 -54°; N1-C2-C3-C4 -170°, 0.26
3: H11-N1-C2-C3 64°; N1-C2-C3-C4 -175°, 0.91
4: H11-N1-C2-C3 -58°; N1-C2-C3-C4 71°, 1.22
5: H11-N1-C2-C3 62°; N1-C2-C3-C4 -168°, 1.61

O=C(Oc1ncns1)[C@@H]1CCCC[C@@H]1NO

1: O1-C2-O3-C4 6°; C2-O3-C4-N5 176°; O1-C2-C9-C10 39°; C13-C14-N15-O16 167°; C14-N15-O16-H29 117°; C2 on C9 axial; N15 on C14 equatorial, 0.00
2: O1-C2-O3-C4 -3°; C2-O3-C4-N5 -179°; O1-C2-C9-C10 -130°; C13-C14-N15-O16 168°; C14-N15-O16-H29 113°; C2 on C9 axial; N15 on C14 equatorial, 1.27
3: O1-C2-O3-C4 0°; C2-O3-C4-N5 -179°; O1-C2-C9-C10 125°; C13-C14-N15-O16 62°; C14-N15-O16-H29 124°; C2 on C9 axial; N15 on C14 equatorial; hydrogen bond N15-H···O1 2.28 Å, 1.81
4: O1-C2-O3-C4 4°; C2-O3-C4-N5 178°; O1-C2-C9-C10 44°; C13-C14-N15-O16 71°; C14-N15-O16-H29 -125°; C2 on C9 axial; N15 on C14 equatorial, 2.38
5: O1-C2-O3-C4 0°; C2-O3-C4-N5 -180°; O1-C2-C9-C10 33°; C13-C14-N15-O16 179°; C14-N15-O16-H29 -125°; C2 on C9 axial; N15 on C14 equatorial, 3.61